## Bonds broken and formed (calculated, gas phase, 298.15 K, bond dissociation enthalpies in kJ/mol, machine-learned potential, ±2 kJ/mol)

CC(C)CC(N)CC(C)(C)C + C -> CC(C)(C)C + CC(C)CC(C)N
Broken: C-C in CC(C)CC(N)CC(C)(C)C 353.3, C-H in C 438.0
Formed: C-C in CC(C)(C)C 366.4, C-H in CC(C)CC(C)N 426.8
ΔH = 791.3 - 793.2 = -1.9 kJ/mol